A distorted molecule, calculated positions (Å) and forces (eV/Å, ±0.009). Atoms in the order of the SMILES, hydrogens last

C=CO[C@@H](/C=C\CN)[C@@H]1CO1

Energy above the relaxed shape: 9.28 eV

atom x y z Fx Fy Fz
C1 2.32 -1.33 0.04 0.95 -3.94 -12.29
C2 1.99 -1.00 1.14 5.88 4.45 17.09
O3 1.46 0.06 1.98 -3.91 -1.17 -6.58
C4 0.38 0.41 0.84 -2.66 3.65 6.91
C5 -0.67 -0.54 0.83 -5.76 -4.10 -3.57
C6 -1.55 -0.92 -0.40 3.76 -0.48 4.89
C7 -1.18 -0.65 -1.82 1.09 9.49 6.44
N8 -1.04 -1.71 -2.54 -0.39 -1.41 -7.82
C9 -0.35 1.79 1.49 8.09 -7.30 1.94
C10 -0.95 2.69 0.81 -0.12 6.54 -7.57
O11 0.61 3.00 1.26 -3.32 -2.40 0.32
H12 3.11 -2.04 -0.38 -0.94 1.11 1.55
H13 1.61 -1.09 -0.73 -0.16 0.11 -1.04
H14 2.99 -1.00 1.94 -2.07 -1.73 -1.78
H15 0.74 0.65 -0.05 2.27 0.99 -3.46
H16 -1.07 -1.02 1.78 0.86 0.94 -1.20
H17 -2.21 -1.81 -0.24 0.39 1.26 0.05
H18 -0.18 0.22 -1.73 -1.60 -2.31 -0.19
H19 -1.83 0.22 -2.07 -0.48 -1.34 -1.10
H20 -0.20 -2.13 -2.35 2.27 -1.81 1.15
H21 -0.75 -1.23 -3.48 -1.12 -1.93 1.22
H22 -0.51 1.38 2.44 -0.58 0.72 1.78
H23 -1.38 3.50 1.26 -2.02 1.49 1.14
H24 -0.92 2.80 -0.35 -0.44 -0.84 2.13